Computed reaction enthalpies from bond strengths (gas phase, 298.15 K, bond dissociation enthalpies in kJ/mol, machine-learned potential, ±2 kJ/mol)

O=C(OCO)OCc1cccs1 + hydrogen chloride (Cl) → O=C(OCc1cccs1)OC(O)Cl + hydrogen ([H][H]): ΔH 63.4 kJ/mol
  broken: C-H in O=C(OCO)OCc1cccs1 412.0, Cl-H in hydrogen chloride (Cl) 431.1
  formed: C-Cl in O=C(OCc1cccs1)OC(O)Cl 344.3, H-H in hydrogen ([H][H]) 435.4

COCNC(=O)C(N)Cl + water (O) → methanol (CO) + NC(Cl)C(=O)NCO: ΔH 16.2 kJ/mol
  broken: C-O in COCNC(=O)C(N)Cl 355.4, O-H in water (O) 496.4
  formed: C-O in methanol (CO) 384.1, O-H in NC(Cl)C(=O)NCO 451.5